**Conformers, calculated (gas phase, atoms numbered as in the SMILES, hydrogens last, from a machine-learned potential, ±0.004 eV)**

**CO[C@@H]1N[C@H]([C@](C)(C=O)c2cocc2N)CS1**

{"conformer": "1", "shape": "C1-O2-C3-N4 64°; N4-C5-C6-C7 172°; C5-C6-C8-O9 13°; C5-C6-C10-C11 -106°; C13-C14-N15-H30 6°; hydrogen bond N15-H···N4 2.17 Å", "delta_e_ev": 0.000}
{"conformer": "2", "shape": "C1-O2-C3-N4 -173°; N4-C5-C6-C7 -56°; C5-C6-C8-O9 -23°; C5-C6-C10-C11 -124°; C13-C14-N15-H30 -17°; hydrogen bond N15-H···O9 2.18 Å", "delta_e_ev": 0.152}
{"conformer": "3", "shape": "C1-O2-C3-N4 -173°; N4-C5-C6-C7 -49°; C5-C6-C8-O9 126°; C5-C6-C10-C11 164°; C13-C14-N15-H30 142°; hydrogen bond N15-H···N4 2.05 Å", "delta_e_ev": 0.243}
{"conformer": "4", "shape": "C1-O2-C3-N4 -68°; N4-C5-C6-C7 73°; C5-C6-C8-O9 137°; C5-C6-C10-C11 130°; C13-C14-N15-H30 4°", "delta_e_ev": 0.263}

**CC[C@@H](Cl)c1ccc(Cl)cc1**

{"conformer": "1", "shape": "C1-C2-C3-Cl4 176°; C2-C3-C5-C6 120°", "delta_e_ev": 0.000}
{"conformer": "2", "shape": "C1-C2-C3-Cl4 62°; C2-C3-C5-C6 112°", "delta_e_ev": 0.005}
{"conformer": "3", "shape": "C1-C2-C3-Cl4 -66°; C2-C3-C5-C6 -91°", "delta_e_ev": 0.029}